Reaction energies (calculated, isolated molecules, 298.15 K, from a machine-learned potential, ±3 kJ/mol)

| reaction | type | heat of reaction (kJ/mol) | ΔG (kJ/mol) |
| --- | --- | --- | --- |
| COc1ccc(CC(=O)C=CO)cc1 + methane, C = CC(=O)C=CO + COc1ccc(C)cc1 | exchange of groups with methane | 10 | -5 |
| COc1ccc(CC(=O)C=CO)cc1 + hydrogen, [H][H] = COc1ccc(CC(=O)CCO)cc1 | hydrogenation of the C=C bond | -69 | -35 |
| COc1ccc(CC(=O)C=CO)cc1 + water, O = COc1ccc(CC(O)(O)C=CO)cc1 | hydration of the carbonyl group | 23 | 69 |
| COc1ccc(CC(=O)C=CO)cc1 + methylamine, CN = CN=C(C=CO)Cc1ccc(OC)cc1 + water, O | imine formation with methylamine | -4 | 2 |
| COc1ccc(CC(=O)C=CO)cc1 + 1,3-butadiene, C=CC=C = COc1ccc(CC(=O)C2CC=CCC2O)cc1 | Diels-Alder reaction with 1,3-butadiene | -120 | -58 |
| COc1ccc(CC(=O)C=CO)cc1 + nitric acid, O[N+](=O)[O-] = COc1ccc(CC(=O)C=CO)cc1[N+](=O)[O-] + water, O | nitration of the aromatic ring with nitric acid | -104 | -97 |
| COc1ccc(CC(=O)C=CO)cc1 + bromine, BrBr = COc1ccc(CC(=O)C(Br)C(O)Br)cc1 | addition of bromine to the C=C bond | -74 | -24 |
| COc1ccc(CC(=O)C=CO)cc1 + hydrogen chloride, Cl = COc1ccc(CC(=O)C(Cl)CO)cc1 | addition of hydrogen chloride to the C=C bond | -2 | 42 |
| CP(C)C(O)=CC(=O)CCCO + hydrogen chloride, Cl = CP(C)C(O)C(Cl)C(=O)CCCO | addition of hydrogen chloride to the C=C bond | 13 | 58 |
| CP(C)C(O)=CC(=O)CCCO + hydrogen, [H][H] = CP(C)C(O)CC(=O)CCCO | hydrogenation of the C=C bond | -63 | -31 |
| CP(C)C(O)=CC(=O)CCCO + 1,3-butadiene, C=CC=C = CP(C)C1(O)CC=CCC1C(=O)CCCO | Diels-Alder reaction with 1,3-butadiene | -112 | -48 |
| CP(C)C(O)=CC(=O)CCCO + hydrogen cyanide, C#N = CP(C)C(O)=CC(O)(C#N)CCCO | addition of hydrogen cyanide to the carbonyl group | -18 | 30 |
| CP(C)C(O)=CC(=O)CCCO + methane, C = CCCC(=O)C=C(O)P(C)C + methanol, CO | exchange of groups with methane | 29 | 17 |
| CP(C)C(O)=CC(=O)CCCO + hydroxylamine, NO = CP(C)C(O)=CC(CCCO)=NO + water, O | oxime formation | -26 | -24 |
| CP(C)C(O)=CC(=O)CCCO + hydrogen bromide, Br = CP(C)C(O)C(Br)C(=O)CCCO | addition of hydrogen bromide to the C=C bond | 5 | 45 |
| CP(C)C(O)=CC(=O)CCCO + methanol, CO = COC(O)(C=C(O)P(C)C)CCCO | addition of methanol to the carbonyl group | 10 | 62 |
| CP(C)C(O)=CC(=O)Cc1ccc(Cl)cc1 + methane, C = CC=C(O)P(C)C + O=CCc1ccc(Cl)cc1 | exchange of groups with methane | 90 | 68 |
| CP(C)C(O)=CC(=O)Cc1ccc(Cl)cc1 + hydrogen, [H][H] = CP(C)C(O)=CC(O)Cc1ccc(Cl)cc1 | hydrogenation of the C=O bond | -26 | 8 |
| CP(C)C(O)=CC(=O)Cc1ccc(Cl)cc1 + nitric acid, O[N+](=O)[O-] = CP(C)C(O)=CC(=O)Cc1ccc(Cl)cc1[N+](=O)[O-] + water, O | nitration of the aromatic ring with nitric acid | -116 | -107 |
| CP(C)C(O)=CC(=O)Cc1ccc(Cl)cc1 + hydrogen, [H][H] = CP(C)C(O)CC(=O)Cc1ccc(Cl)cc1 | hydrogenation of the C=C bond | -64 | -27 |
| CP(C)C(O)=CC(=O)Cc1ccc(Cl)cc1 + hydrogen bromide, Br = CP(C)C(O)(Br)CC(=O)Cc1ccc(Cl)cc1 | addition of hydrogen bromide to the C=C bond | -30 | 16 |
| CP(C)C(O)=CC(=O)Cc1ccc(Cl)cc1 + water, O = CP(C)C(O)=CC(O)(O)Cc1ccc(Cl)cc1 | hydration of the carbonyl group | 9 | 56 |
| CP(C)C(O)=CC(=O)Cc1ccc(Cl)cc1 + nitric acid, O[N+](=O)[O-] = CP(C)C(O)=CC(=O)Cc1ccc(Cl)c([N+](=O)[O-])c1 + water, O | nitration of the aromatic ring with nitric acid | -94 | -87 |
| CP(C)C(O)=CC(=O)Cc1ccc(Cl)cc1 + water, O = CP(C)C(O)C(O)C(=O)Cc1ccc(Cl)cc1 | addition of water to the C=C bond | 17 | 65 |
| CP(C)CC(=O)C=C(O)C1CCC1 + hydrogen bromide, Br = CP(C)CC(=O)C(Br)C(O)C1CCC1 | addition of hydrogen bromide to the C=C bond | 6 | 51 |
| CP(C)CC(=O)C=C(O)C1CCC1 + water, O = CP(C)CC(O)(O)C=C(O)C1CCC1 | hydration of the carbonyl group | 22 | 71 |
| CP(C)CC(=O)C=C(O)C1CCC1 + methylamine, CN = CN=C(C=C(O)C1CCC1)CP(C)C + water, O | imine formation with methylamine | 0 | 7 |
| CP(C)CC(=O)C=C(O)C1CCC1 + chlorine, ClCl = CP(C)CC(=O)C=C(O)C1CCC1Cl + hydrogen chloride, Cl | chlorination of a saturated carbon | -135 | -132 |
| CP(C)CC(=O)C=C(O)C1CCC1 + hydrogen, [H][H] = CP(C)CC(O)C=C(O)C1CCC1 | hydrogenation of the C=O bond | -9 | 26 |
| CP(C)CC(=O)C=C(O)C1CCC1 + bromine, BrBr = CP(C)CC(=O)C(Br)C(O)(Br)C1CCC1 | addition of bromine to the C=C bond | -67 | -17 |
| CP(C)CC(=O)C=C(O)C1CCC1 + hydrogen, [H][H] = CCCCC(O)=CC(=O)CP(C)C | opening of the four-membered ring with hydrogen | -145 | -111 |
| CP(C)CC(=O)C=C(O)C1CCC1 + hydroxylamine, NO = CP(C)CC(C=C(O)C1CCC1)=NO + water, O | oxime formation | -25 | -19 |
| CP(C)CC(=O)C=C(O)S(C)(=O)=O + chlorine, ClCl = CP(C)C(Cl)C(=O)C=C(O)S(C)(=O)=O + hydrogen chloride, Cl | chlorination of a saturated carbon | -105 | -102 |
| CP(C)CC(=O)C=C(O)S(C)(=O)=O + methane, C = CC(=O)C=C(O)S(C)(=O)=O + CP(C)C | exchange of groups with methane | 14 | 3 |
| CP(C)CC(=O)C=C(O)S(C)(=O)=O + hydrogen chloride, Cl = CP(C)CC(=O)CC(O)(Cl)S(C)(=O)=O | addition of hydrogen chloride to the C=C bond | -36 | 10 |
| CP(C)CC(=O)C=C(O)S(C)(=O)=O + 1,3-butadiene, C=CC=C = CP(C)CC(=O)C1CC=CCC1(O)S(C)(=O)=O | Diels-Alder reaction with 1,3-butadiene | -138 | -76 |
| CP(C)CC(=O)C=C(O)S(C)(=O)=O + hydrogen, [H][H] = CP(C)CC(O)C=C(O)S(C)(=O)=O | hydrogenation of the C=O bond | -22 | 12 |
| CP(C)CC(=O)C=C(O)S(C)(=O)=O + methanol, CO = COC(O)(C=C(O)S(C)(=O)=O)CP(C)C | addition of methanol to the carbonyl group | -15 | 37 |
| CP(C)CC(=O)C=C(O)S(C)(=O)=O + hydroxylamine, NO = CP(C)CC(C=C(O)S(C)(=O)=O)=NO + water, O | oxime formation | -38 | -31 |
| CP(C)CC(=O)C=C(O)S(C)(=O)=O + hydrogen, [H][H] = CP(C)CC(=O)CC(O)S(C)(=O)=O | hydrogenation of the C=C bond | -95 | -59 |
| CS(=O)(=O)C(O)=CC(=O)CC1CO1 + chlorine, ClCl = CS(=O)(=O)C(O)=CC(=O)CC1OC1Cl + hydrogen chloride, Cl | chlorination of a saturated carbon | -128 | -123 |
| CS(=O)(=O)C(O)=CC(=O)CC1CO1 + water, O = CS(=O)(=O)C(O)(O)CC(=O)CC1CO1 | addition of water to the C=C bond | -52 | -4 |
| CS(=O)(=O)C(O)=CC(=O)CC1CO1 + hydrogen chloride, Cl = CS(=O)(=O)C(O)C(Cl)C(=O)CC1CO1 | addition of hydrogen chloride to the C=C bond | -12 | 32 |
| CS(=O)(=O)C(O)=CC(=O)CC1CO1 + water, O = CS(=O)(=O)C(O)=CC(O)(O)CC1CO1 | hydration of the carbonyl group | -11 | 41 |
| CS(=O)(=O)C(O)=CC(=O)CC1CO1 + water, O = CS(=O)(=O)C(O)=CC(=O)CC(O)CO | opening of the epoxide with water | -106 | -59 |
| CS(=O)(=O)C(O)=CC(=O)CC1CO1 + hydrogen chloride, Cl = CS(=O)(=O)C(O)(Cl)CC(=O)CC1CO1 | addition of hydrogen chloride to the C=C bond | -37 | 11 |
| CS(=O)(=O)C(O)=CC(=O)CC1CO1 + methane, C = C=C(O)S(C)(=O)=O + (2-oxopropyl)oxirane, CC(=O)CC1CO1 | exchange of groups with methane | 42 | 30 |
| CS(=O)(=O)C(O)=CC(=O)CC1CO1 + hydrogen, [H][H] = CS(=O)(=O)C(O)=CC(O)CC1CO1 | hydrogenation of the C=O bond | -49 | -11 |
| CS(=O)(=O)C(O)=CC(=O)Cc1ccco1 + chlorine, ClCl = CS(=O)(=O)C(O)=CC(=O)C(Cl)c1ccco1 + hydrogen chloride, Cl | chlorination of a saturated carbon | -102 | -99 |
| CS(=O)(=O)C(O)=CC(=O)Cc1ccco1 + methylamine, CN = CN=C(C=C(O)S(C)(=O)=O)Cc1ccco1 + water, O | imine formation with methylamine | -15 | -9 |
| CS(=O)(=O)C(O)=CC(=O)Cc1ccco1 + hydrogen, [H][H] = CS(=O)(=O)C(O)=CC(O)Cc1ccco1 | hydrogenation of the C=O bond | -44 | -7 |
| CS(=O)(=O)C(O)=CC(=O)Cc1ccco1 + hydroxylamine, NO = CS(=O)(=O)C(O)=CC(Cc1ccco1)=NO + water, O | oxime formation | -40 | -34 |
| CS(=O)(=O)C(O)=CC(=O)Cc1ccco1 + hydrogen bromide, Br = CS(=O)(=O)C(O)(Br)CC(=O)Cc1ccco1 | addition of hydrogen bromide to the C=C bond | -46 | 1 |
| CS(=O)(=O)C(O)=CC(=O)Cc1ccco1 + water, O = CS(=O)(=O)C(O)C(O)C(=O)Cc1ccco1 | addition of water to the C=C bond | -17 | 32 |
| CS(=O)(=O)C(O)=CC(=O)Cc1ccco1 + chlorine, ClCl = CS(=O)(=O)C(O)=CC(=O)Cc1cc(Cl)co1 + hydrogen chloride, Cl | chlorination of the aromatic ring | -107 | -103 |
| CS(=O)(=O)C(O)=CC(=O)Cc1ccco1 + hydrogen chloride, Cl = CS(=O)(=O)C(O)C(Cl)C(=O)Cc1ccco1 | addition of hydrogen chloride to the C=C bond | -9 | 36 |
| CS(=O)(=O)CC(=O)C=C(O)CO + hydrogen, [H][H] = CS(=O)(=O)CC(O)C=C(O)CO | hydrogenation of the C=O bond | -33 | 4 |
| CS(=O)(=O)CC(=O)C=C(O)CO = CS(=O)(=O)CC(=O)C=C(O)C=O + hydrogen, [H][H] | loss of hydrogen from the alcohol | 86 | 51 |
| CS(=O)(=O)CC(=O)C=C(O)CO + water, O = CS(=O)(=O)CC(O)(O)C=C(O)CO | hydration of the carbonyl group | -6 | 46 |
| CS(=O)(=O)CC(=O)C=C(O)CO + methane, C = CC(O)=CC(=O)CS(C)(=O)=O + methanol, CO | exchange of groups with methane | 11 | 3 |
| CS(=O)(=O)CC(=O)C=C(O)CO + bromine, BrBr = CS(=O)(=O)CC(=O)C(Br)C(O)(Br)CO | addition of bromine to the C=C bond | -74 | -21 |
| CS(=O)(=O)CC(=O)C=C(O)CO + chlorine, ClCl = CS(=O)(=O)C(Cl)C(=O)C=C(O)CO + hydrogen chloride, Cl | chlorination of a saturated carbon | -95 | -91 |
| CS(=O)(=O)CC(=O)C=C(O)CO + chlorine, ClCl = CS(=O)(=O)CC(=O)C=C(O)C(O)Cl + hydrogen chloride, Cl | chlorination of a saturated carbon | -130 | -125 |
| CS(=O)(=O)CC(=O)C=C(O)CO + hydrogen bromide, Br = CS(=O)(=O)CC(=O)C(Br)C(O)CO | addition of hydrogen bromide to the C=C bond | 0 | 47 |
| CS(=O)C(O)=CC(=O)CCCl + water, O = CS(=O)C(O)(O)CC(=O)CCCl | addition of water to the C=C bond | -42 | 4 |
| CS(=O)C(O)=CC(=O)CCCl + hydrogen cyanide, C#N = CS(=O)C(O)=CC(O)(C#N)CCCl | addition of hydrogen cyanide to the carbonyl group | -7 | 35 |
| CS(=O)C(O)=CC(=O)CCCl = C=CC(=O)C=C(O)S(C)=O + hydrogen chloride, Cl | loss of hydrogen chloride | 56 | 9 |
| CS(=O)C(O)=CC(=O)CCCl + water, O = CS(=O)C(O)=CC(=O)CCO + hydrogen chloride, Cl | exchange of chlorine for hydroxyl | 16 | 17 |
| CS(=O)C(O)=CC(=O)CCCl + methane, C = CCCCl + CS(=O)C(O)=CC=O | exchange of groups with methane | 39 | 29 |
| CS(=O)C(O)=CC(=O)CCCl + chlorine, ClCl = O=C(C=C(O)S(=O)CCl)CCCl + hydrogen chloride, Cl | chlorination of a saturated carbon | -99 | -100 |
| CS(=O)C(O)=CC(=O)CCCl + hydrogen chloride, Cl = CS(=O)C(O)(Cl)CC(=O)CCCl | addition of hydrogen chloride to the C=C bond | -26 | 16 |
| CS(=O)C(O)=CC(=O)CCCl + water, O = CS(=O)C(O)C(O)C(=O)CCCl | addition of water to the C=C bond | -6 | 38 |
| CS(=O)C(O)=CC(=O)Cc1ccc(N)cc1 + water, O = CS(=O)C(O)=CC(O)(O)Cc1ccc(N)cc1 | hydration of the carbonyl group | 3 | 51 |
| CS(=O)C(O)=CC(=O)Cc1ccc(N)cc1 + chlorine, ClCl = CS(=O)C(O)=CC(=O)C(Cl)c1ccc(N)cc1 + hydrogen chloride, Cl | chlorination of a saturated carbon | -112 | -109 |
| CS(=O)C(O)=CC(=O)Cc1ccc(N)cc1 + hydrogen bromide, Br = CS(=O)C(O)C(Br)C(=O)Cc1ccc(N)cc1 | addition of hydrogen bromide to the C=C bond | -24 | 21 |
| CS(=O)C(O)=CC(=O)Cc1ccc(N)cc1 + methane, C = CC(=O)C=C(O)S(C)=O + Cc1ccc(N)cc1 | exchange of groups with methane | 12 | -5 |
| CS(=O)C(O)=CC(=O)Cc1ccc(N)cc1 + chlorine, ClCl = Nc1ccc(CC(=O)C=C(O)S(=O)CCl)cc1 + hydrogen chloride, Cl | chlorination of a saturated carbon | -97 | -95 |
| CS(=O)C(O)=CC(=O)Cc1ccc(N)cc1 + chlorine, ClCl = CS(=O)C(O)=CC(=O)Cc1ccc(N)cc1Cl + hydrogen chloride, Cl | chlorination of the aromatic ring | -127 | -123 |
| CS(=O)C(O)=CC(=O)Cc1ccc(N)cc1 + methylamine, CN = CN=C(C=C(O)S(C)=O)Cc1ccc(N)cc1 + water, O | imine formation with methylamine | -10 | -5 |
| CS(=O)C(O)=CC(=O)Cc1ccc(N)cc1 + bromine, BrBr = CS(=O)C(O)(Br)C(Br)C(=O)Cc1ccc(N)cc1 | addition of bromine to the C=C bond | -51 | -1 |
| CS(=O)CC(=O)C=C(O)c1ccc(C#N)cc1 + hydrogen chloride, Cl = CS(=O)CC(=O)CC(O)(Cl)c1ccc(C#N)cc1 | addition of hydrogen chloride to the C=C bond | -9 | 40 |
| CS(=O)CC(=O)C=C(O)c1ccc(C#N)cc1 + bromine, BrBr = CS(=O)CC(=O)C(Br)C(O)(Br)c1ccc(C#N)cc1 | addition of bromine to the C=C bond | -53 | -1 |
| CS(=O)CC(=O)C=C(O)c1ccc(C#N)cc1 + water, O = CS(=O)CC(=O)C=C(O)c1ccc(C(N)=O)cc1 | addition of water to the C≡N bond | -75 | -26 |
| CS(=O)CC(=O)C=C(O)c1ccc(C#N)cc1 + nitric acid, O[N+](=O)[O-] = CS(=O)CC(=O)C=C(O)c1ccc(C#N)c([N+](=O)[O-])c1 + water, O | nitration of the aromatic ring with nitric acid | -93 | -86 |
| CS(=O)CC(=O)C=C(O)c1ccc(C#N)cc1 + hydrogen, [H][H] = CS(=O)CC(O)C=C(O)c1ccc(C#N)cc1 | hydrogenation of the C=O bond | -24 | 13 |
| CS(=O)CC(=O)C=C(O)c1ccc(C#N)cc1 + chlorine, ClCl = CS(=O)C(Cl)C(=O)C=C(O)c1ccc(C#N)cc1 + hydrogen chloride, Cl | chlorination of a saturated carbon | -104 | -100 |
| CS(=O)CC(=O)C=C(O)c1ccc(C#N)cc1 + hydrogen bromide, Br = CS(=O)CC(=O)CC(O)(Br)c1ccc(C#N)cc1 | addition of hydrogen bromide to the C=C bond | -15 | 32 |
| CS(=O)CC(=O)C=C(O)c1ccc(C#N)cc1 + chlorine, ClCl = CS(=O)CC(=O)C=C(O)c1ccc(C#N)c(Cl)c1 + hydrogen chloride, Cl | chlorination of the aromatic ring | -113 | -109 |
| CSC(O)=CC(=O)CC1CC1 + hydrogen chloride, Cl = CSC(O)C(Cl)C(=O)CC1CC1 | addition of hydrogen chloride to the C=C bond | 25 | 68 |
| CSC(O)=CC(=O)CC1CC1 + hydroxylamine, NO = CSC(O)=CC(CC1CC1)=NO + water, O | oxime formation | -21 | -15 |
| CSC(O)=CC(=O)CC1CC1 + chlorine, ClCl = CSC(O)=CC(=O)CC1CC1Cl + hydrogen chloride, Cl | chlorination of a saturated carbon | -116 | -114 |
| CSC(O)=CC(=O)CC1CC1 + hydrogen, [H][H] = CCCCC(=O)C=C(O)SC | opening of the three-membered ring with hydrogen | -152 | -121 |
| CSC(O)=CC(=O)CC1CC1 + methane, C = C=C(O)SC + (2-oxopropyl)cyclopropane, CC(=O)CC1CC1 | exchange of groups with methane | 80 | 63 |
| CSC(O)=CC(=O)CC1CC1 + hydrogen chloride, Cl = CSC(O)(Cl)CC(=O)CC1CC1 | addition of hydrogen chloride to the C=C bond | -5 | 40 |
| CSC(O)=CC(=O)CC1CC1 + water, O = CSC(O)(O)CC(=O)CC1CC1 | addition of water to the C=C bond | -13 | 34 |
| CSC(O)=CC(=O)CC1CC1 + hydrogen, [H][H] = CSC(O)=CC(O)CC1CC1 | hydrogenation of the C=O bond | -6 | 29 |